Reaction enthalpies from bond strengths, calculated (gas phase, 298.15 K, bond dissociation enthalpies in kcal/mol, machine-learned potential, ±0.5 kcal/mol):

N#CCC1CC1=O + Cl → N#CC(Cl)C1CC1=O + [H][H]: ΔH 21.1 kcal/mol
  broken: C-H in N#CCC1CC1=O 89.3, Cl-H in Cl 103.0
  formed: C-Cl in N#CC(Cl)C1CC1=O 67.1, H-H in [H][H] 104.1